Isomers, computed (gas phase, 298.15 K):

**C14H26ClN3O2S (±0.3 kcal/mol)**

isomer                                                                enthalpy above the lowest of these (kcal/mol)
CS[C@@H]1CC[C@@H]2[C@H](C1)C[C@@](Cl)(NN)[C@@H]1CN[C@H](CO)O[C@@H]21  8.9
CS[C@@H]1CC[C@@H]2[C@@H](C1)C[C@](Cl)(NN)[C@H]1CN[C@H](CO)O[C@@H]21   0.0
CS[C@@H]1CC[C@@H]2[C@@H](C1)C[C@](Cl)(NN)[C@@H]1CN[C@H](CO)O[C@H]21   2.8
CS[C@@H]1CC[C@@H]2[C@H](C1)C[C@](Cl)(NN)[C@H]1CN[C@@H](CO)O[C@@H]21   13.5

**C12H18N4O4S (±0.3 kcal/mol)**

isomer                                         enthalpy above the lowest of these (kcal/mol)
CC(=O)SC[C@@](C)(NC(=O)n1nccn1)[C@@]1(CCO)CO1  0.8
CC(=O)SC[C@@](C)(NC(=O)n1nccn1)[C@]1(CCO)CO1   0.0

**C8H15N7OS (±0.3 kcal/mol)**

isomer                                     enthalpy above the lowest of these (kcal/mol)
N[C@@H](CN1C[C@H](C=O)CN[C@@H]1N)c1nnns1   3.7
N[C@@H]1NC[C@H](C=O)CN1C[C@H](N)c1nnns1    0.0
N[C@@H]1NC[C@@H](C=O)CN1C[C@H](N)c1nnns1   1.1
N[C@@H](CN1C[C@@H](C=O)CN[C@@H]1N)c1nnns1  1.9

**C8H16F2N2O2 (±0.2 kcal/mol)**

isomer                          enthalpy above the lowest of these (kcal/mol)
OCCON[C@@H]1CCN[C@@H](C(F)F)C1  3.2
OCCON[C@@H]1CCN[C@H](C(F)F)C1   0.0

**C8H10ClNO (±0.5 kcal/mol)**

isomer                    enthalpy above the lowest of these (kcal/mol)
COC[C@@H](Cl)c1ccncc1     0.0
C=C[C@@H](CC#N)O/C=C\CCl  25.1
C=CO[C@@H](/C=C/CC#N)CCl  24.4

**C14H27NS2 (±0.3 kcal/mol)**

isomer                                         enthalpy above the lowest of these (kcal/mol)
CS[C@@H]1C[C@H]2CNCS[C@H]2CC[C@@H]1C(C)(C)C    2.6
CS[C@@H]1C[C@H]2CNCS[C@@H]2CC[C@H]1C(C)(C)C    0.0
CS[C@@H]1C[C@@H]2CNCS[C@H]2CC[C@@H]1C(C)(C)C   2.7
CS[C@@H]1C[C@@H]2CNCS[C@@H]2CC[C@@H]1C(C)(C)C  9.2

**C6H11NS2 (±0.19 kcal/mol)**

isomer                   enthalpy above the lowest of these (kcal/mol)
C1CN[C@@H]2SCS[C@H]2C1   1.8
C1CN[C@@H]2SCS[C@@H]2C1  0.0

**C10H9NO2 (±0.2 kcal/mol)**

isomer                  enthalpy above the lowest of these (kcal/mol)
N#CCCC(=O)/C=C/c1ccco1  0.0
N#CCCC(=O)/C=C\c1ccco1  3.3